Computed electron affinities of radicals (isolated molecules, 298.15 K, machine-learned potential, ±0.5 kcal/mol)

radical	anion	electron affinity (kcal/mol)
[CH2]S(=O)(=O)c1cc(N)[nH]n1	[CH2-]S(=O)(=O)c1cc(N)[nH]n1	50.3
CS(=O)(=O)c1cc([NH])[nH]n1	CS(=O)(=O)c1cc([NH-])[nH]n1	53.8
CS(=O)(=O)C1=N[N]C(N)=C1	CS(=O)(=O)c1cc(N)[n-]n1	71.3